Computed electron affinities of radicals (gas phase, 298.15 K, ±2 kJ/mol)

radical,anion,electron affinity (kJ/mol)
COC[N]S(=O)(=O)c1cccc(S)c1,COC[N-]S(=O)(=O)c1cccc(S)c1,333
COCNS(=O)(=O)c1cccc([S])c1,COCNS(=O)(=O)c1cccc([S-])c1,282